## Bond lengths and angles (calculated, isolated molecules, atoms numbered as in the SMILES, hydrogens last)

### CC(=O)[C@H]1CCCO[C@H]1N[C@H]1CCNCN1

bond: length (Å)
C1-C2: 1.507
C2=O3: 1.215
C2-C4: 1.516
C4-C5: 1.531
C5-C6: 1.527
C6-C7: 1.519
C7-O8: 1.423
O8-C9: 1.420
C9-N10: 1.445
N10-C11: 1.452
C11-C12: 1.519
C12-C13: 1.528
C13-N14: 1.462
N14-C15: 1.446
C15-N16: 1.461
C9-C4: 1.527
N16-C11: 1.459

angle: value (degrees)
C1-C2-O3: 121.2
C1-C2-C4: 117.3
O3-C2-C4: 121.5
C2-C4-C5: 115.0
C2-C4-C9: 112.6
C5-C4-C9: 110.6
C4-C5-C6: 108.7
C5-C6-C7: 110.7
C6-C7-O8: 111.4
C7-O8-C9: 112.9
O8-C9-N10: 110.2
O8-C9-C4: 109.5
N10-C9-C4: 111.6
C9-N10-C11: 113.4

### CC(=O)[C@H]1CCCS[C@H]2[C@@H]1[C@@H]1OCCCC[C@@H]1CN2CN1CC1

bond: length (Å)
C1-C2: 1.504
C2=O3: 1.214
C2-C4: 1.521
C4-C5: 1.547
C5-C6: 1.529
C6-C7: 1.521
C7-S8: 1.809
S8-C9: 1.861
C9-C10: 1.528
C10-C11: 1.533
C11-O12: 1.421
O12-C13: 1.426
C13-C14: 1.521
C14-C15: 1.533
C15-C16: 1.527
C16-C17: 1.532
C17-C18: 1.526
C18-N19: 1.455
N19-C20: 1.449
C20-N21: 1.449
N21-C22: 1.460
C22-C23: 1.483
C10-C4: 1.533
C17-C11: 1.534
C23-N21: 1.459
N19-C9: 1.442

angle: value (degrees)
C1-C2-O3: 122.1
C1-C2-C4: 116.3
O3-C2-C4: 121.5
C2-C4-C5: 106.0
C2-C4-C10: 110.0
C5-C4-C10: 115.8
C4-C5-C6: 115.2
C5-C6-C7: 116.5
C6-C7-S8: 114.4
C7-S8-C9: 96.5
S8-C9-C10: 112.2
S8-C9-N19: 113.1
C10-C9-N19: 110.2
C9-C10-C11: 109.8

### CC(=O)[C@H]1CCCSCO1

bond: length (Å)
C1-C2: 1.504
C2=O3: 1.210
C2-C4: 1.527
C4-C5: 1.520
C5-C6: 1.525
C6-C7: 1.527
C7-S8: 1.813
S8-C9: 1.815
C9-O10: 1.403
O10-C4: 1.423

angle: value (degrees)
C1-C2-O3: 122.4
C1-C2-C4: 117.1
O3-C2-C4: 120.5
C2-C4-C5: 112.3
C2-C4-O10: 108.7
C5-C4-O10: 109.4
C4-C5-C6: 114.5
C5-C6-C7: 115.8
C6-C7-S8: 112.9
C7-S8-C9: 99.6
S8-C9-O10: 114.4
C9-O10-C4: 116.6

### CC(=O)[C@H]1CCCc2ccccc21

bond: length (Å)
C1-C2: 1.510
C2=O3: 1.212
C2-C4: 1.521
C4-C5: 1.530
C5-C6: 1.521
C6-C7: 1.521
C7-C8: 1.510
C8:C9: 1.397
C9:C10: 1.386
C10:C11: 1.392
C11:C12: 1.386
C12:C13: 1.399
C13-C4: 1.519
C13:C8: 1.398

angle: value (degrees)
C1-C2-O3: 121.3
C1-C2-C4: 117.6
O3-C2-C4: 121.1
C2-C4-C5: 111.1
C2-C4-C13: 110.1
C5-C4-C13: 112.4
C4-C5-C6: 110.2
C5-C6-C7: 109.3
C6-C7-C8: 112.3
C7-C8-C9: 119.3
C7-C8-C13: 121.7
C9-C8-C13: 119.0
C8-C9-C10: 121.4
C9-C10-C11: 119.5